Proton affinities, computed (isolated molecules, 298.15 K, from a machine-learned potential, ±0.5 kcal/mol)

CC(=O)OCC(C)CO

{"ion_formed": "CC(=[OH+])OCC(C)CO", "atom": "O", "proton_affinity_kcal_per_mol": 202.7}
{"ion_formed": "CC(=O)[OH+]CC(C)CO", "atom": "O", "proton_affinity_kcal_per_mol": 196.6}

CC(=O)OCC(CO)C(C)C

{"ion_formed": "CC(=[OH+])OCC(CO)C(C)C", "atom": "O", "proton_affinity_kcal_per_mol": 211.3}
{"ion_formed": "CC(=O)[OH+]CC(CO)C(C)C", "atom": "O", "proton_affinity_kcal_per_mol": 196.0}

CC(=O)OCC(CO)c1ccco1

{"ion_formed": "CC(=[OH+])OCC(CO)c1ccco1", "atom": "O", "proton_affinity_kcal_per_mol": 213.0}
{"ion_formed": "CC(=O)OCC(C[OH2+])c1ccco1", "atom": "O", "proton_affinity_kcal_per_mol": 210.4}
{"ion_formed": "CC(=O)[OH+]CC(CO)c1ccco1", "atom": "O", "proton_affinity_kcal_per_mol": 198.2}

CC(=O)OCCCO

{"ion_formed": "CC(=O)[OH+]CCCO", "atom": "O", "proton_affinity_kcal_per_mol": 193.0}

CC(Br)CO

{"ion_formed": "CC(Br)C[OH2+]", "atom": "O", "proton_affinity_kcal_per_mol": 185.9}

CC(C#N)CO

{"ion_formed": "CC(C#[NH+])CO", "atom": "N", "proton_affinity_kcal_per_mol": 193.0}
{"ion_formed": "CC(C#N)C[OH2+]", "atom": "O", "proton_affinity_kcal_per_mol": 179.2}

CC(C)(C)C(CO)CC(F)(F)F

{"ion_formed": "CC(C)(C)C(C[OH2+])CC(F)(F)F", "atom": "O", "proton_affinity_kcal_per_mol": 192.7}

CC(C)(C)C(CO)CCCl

{"ion_formed": "CC(C)(C)C(C[OH2+])CCCl", "atom": "O", "proton_affinity_kcal_per_mol": 200.3}